Electron affinities of radicals (computed, gas phase, 298.15 K, ±0.5 kcal/mol):

radical: anion; electron affinity (kcal/mol)
- [CH2]C(=O)OC(CCOC)P(C)C: [CH2-]C(=O)OC(CCOC)P(C)C; 48.2